Effects of one substituent, calculated (isolated molecules, 298.15 K, ±2 kJ/mol):

**Bond dissociation enthalpy**

substituent      molecule       product               bond dissociation enthalpy (kJ/mol)
amino            NCC(O)S        NC[CH]S + [OH]        383.3
bromo            OC(S)CBr       [OH] + S[CH]CBr       366.9
methoxy          COCC(O)S       COC[CH]S + [OH]       376.9
methoxycarbonyl  COC(=O)CC(O)S  COC(=O)C[CH]S + [OH]  386.9
fluoro           OC(S)CF        [OH] + FC[CH]S        375.3
cyano            N#CCC(O)S      N#CC[CH]S + [OH]      381.3
hydroxy          OCC(O)S        OC[CH]S + [OH]        383.7
ethynyl          C#CCC(O)S      C#CC[CH]S + [OH]      381.4
vinyl            C=CCC(O)S      C=CC[CH]S + [OH]      380.4
H                CC(O)S         C[CH]S + [OH]         382.0

substituent    molecule               product                      bond dissociation enthalpy (kJ/mol)
carbamoyl      NC(=O)CC(=O)NCF        NC(=O)C[C]=O + [NH]CF        410.7
acetamido      CC(=O)NCC(=O)NCF       CC(=O)NC[C]=O + [NH]CF       415.2
cyano          N#CCC(=O)NCF           N#CC[C]=O + [NH]CF           413.4
benzyl         O=C(CCc1ccccc1)NCF     O=[C]CCc1ccccc1 + [NH]CF     397.4
propynyl       CC#CCC(=O)NCF          CC#CC[C]=O + [NH]CF          411.1
acetoxy        CC(=O)OCC(=O)NCF       CC(=O)OC[C]=O + [NH]CF       404.4
acetyl         CC(=O)CC(=O)NCF        CC(=O)C[C]=O + [NH]CF        410.2
ethynyl        C#CCC(=O)NCF           C#CC[C]=O + [NH]CF           411.3
hydroxymethyl  O=C(CCO)NCF            O=[C]CCO + [NH]CF            406.1
cyclopropyl    O=C(CC1CC1)NCF         O=[C]CC1CC1 + [NH]CF         394.1
chloro         O=C(CCl)NCF            O=[C]CCl + [NH]CF            405.9
methoxy        COCC(=O)NCF            COC[C]=O + [NH]CF            409.9
mercapto       O=C(CS)NCF             O=[C]CS + [NH]CF             404.1
fluoro         O=C(CF)NCF             O=[C]CF + [NH]CF             412.8
diazomethyl    [N-]=[N+]=CCC(=O)NCF   [N-]=[N+]=CC[C]=O + [NH]CF   402.0
carboxy        O=C(O)CC(=O)NCF        O=[C]CC(=O)O + [NH]CF        412.9
nitro          O=C(C[N+](=O)[O-])NCF  O=[C]C[N+](=O)[O-] + [NH]CF  410.4
hydroxy        O=C(CO)NCF             O=[C]CO + [NH]CF             408.0
nitrosooxy     O=NOCC(=O)NCF          O=[C]CON=O + [NH]CF          409.6
methyl         CCC(=O)NCF             CC[C]=O + [NH]CF             395.0

**Proton affinity**

substituent      molecule                       product                            proton affinity (kJ/mol)
chloro           CC(=O)ON1CCOC(Cl)C1            CC(=O)ON1CC[OH+]C(Cl)C1            772.2
vinyl            C=CC1CN(OC(C)=O)CCO1           C=CC1CN(OC(C)=O)CC[OH+]1           838.8
acetyl           CC(=O)ON1CCOC(C(C)=O)C1        CC(=O)ON1CC[OH+]C(C(C)=O)C1        837.7
trifluoromethyl  CC(=O)ON1CCOC(C(F)(F)F)C1      CC(=O)ON1CC[OH+]C(C(F)(F)F)C1      766.7
nitro            CC(=O)ON1CCOC([N+](=O)[O-])C1  CC(=O)ON1CC[OH+]C([N+](=O)[O-])C1  753.2
H                CC(=O)ON1CCOCC1                CC(=O)ON1CC[OH+]CC1                836.5
formyl           CC(=O)ON1CCOC(C=O)C1           CC(=O)ON1CC[OH+]C(C=O)C1           807.3
hydroxymethyl    CC(=O)ON1CCOC(CO)C1            CC(=O)ON1CC[OH+]C(CO)C1            835.5
methoxycarbonyl  COC(=O)C1CN(OC(C)=O)CCO1       COC(=O)C1CN(OC(C)=O)CC[OH+]1       830.8
methylthio       CSC1CN(OC(C)=O)CCO1            CSC1CN(OC(C)=O)CC[OH+]1            820.0
phenyl           CC(=O)ON1CCOC(c2ccccc2)C1      CC(=O)ON1CC[OH+]C(c2ccccc2)C1      832.3
methoxy          COC1CN(OC(C)=O)CCO1            COC1CN(OC(C)=O)CC[OH+]1            824.3
carboxy          CC(=O)ON1CCOC(C(=O)O)C1        CC(=O)ON1CC[OH+]C(C(=O)O)C1        802.6
methylsulfonyl   CC(=O)ON1CCOC(S(C)(=O)=O)C1    CC(=O)ON1CC[OH+]C(S(C)(=O)=O)C1    788.9
hydroxy          CC(=O)ON1CCOC(O)C1             CC(=O)ON1CC[OH+]C(O)C1             817.7
ethynyl          C#CC1CN(OC(C)=O)CCO1           C#CC1CN(OC(C)=O)CC[OH+]1           807.4
ethyl            CCC1CN(OC(C)=O)CCO1            CCC1CN(OC(C)=O)CC[OH+]1            825.8
acetoxy          CC(=O)OC1CN(OC(C)=O)CCO1       CC(=O)OC1CN(OC(C)=O)CC[OH+]1       836.7
tert-butyl       CC(=O)ON1CCOC(C(C)(C)C)C1      CC(=O)ON1CC[OH+]C(C(C)(C)C)C1      830.2
bromo            CC(=O)ON1CCOC(Br)C1            CC(=O)ON1CC[OH+]C(Br)C1            772.4